Distorted molecules, calculated positions (Å), relaxed positions (Å), forces (kcal/mol/Å, ±0.2) and work on the way back, half of force times distance (kcal/mol). Atoms in the order of the SMILES, hydrogens last

## CP(C)[C@H]1C[C@H]1Br

Positions:
C1 2.106 -0.508 0.028
P2 0.739 0.705 0.224
C3 0.589 1.345 -1.479
C4 -0.651 -0.445 0.190
C5 -1.279 -0.866 1.509
C6 -2.006 -0.107 0.516
Br7 -2.486 1.755 0.985
H8 2.228 -1.088 0.958
H9 1.961 -1.164 -0.859
H10 3.027 0.039 -0.122
H11 0.562 0.542 -2.215
H12 1.462 1.965 -1.675
H13 -0.293 1.954 -1.568
H14 -0.562 -1.214 -0.578
H15 -1.564 -1.958 1.635
H16 -0.928 -0.350 2.409
H17 -2.859 -0.539 -0.022

Relaxed positions:
C1 2.104 -0.492 0.026
P2 0.731 0.713 0.241
C3 0.610 1.333 -1.482
C4 -0.648 -0.478 0.204
C5 -1.281 -0.899 1.518
C6 -2.047 -0.070 0.550
Br7 -2.473 1.749 0.968
H8 2.208 -1.090 0.931
H9 1.939 -1.155 -0.824
H10 3.035 0.053 -0.127
H11 0.561 0.520 -2.208
H12 1.480 1.953 -1.704
H13 -0.281 1.952 -1.577
H14 -0.589 -1.238 -0.570
H15 -1.581 -1.928 1.649
H16 -0.914 -0.401 2.403
H17 -2.857 -0.521 0.000

Forces:
C1 -5.2 -10.0 -6.6
P2 1.3 8.2 8.0
C3 15.0 -6.0 -1.6
C4 33.0 -21.6 -12.3
C5 5.1 -51.1 24.8
C6 -66.0 40.7 -2.7
Br7 3.4 -14.1 -6.3
H8 -3.9 2.2 -11.3
H9 1.1 4.7 15.2
H10 5.9 4.6 -0.8
H11 -1.2 -0.7 -1.4
H12 0.1 2.0 -2.6
H13 -8.5 5.4 0.3
H14 -0.3 0.5 3.0
H15 10.2 36.5 -1.3
H16 -3.6 -5.8 -10.1
H17 13.7 4.6 5.6

Work:
C1 -0.1
P2 0.1
C3 0.2
C4 0.3
C5 0.9
C6 2.1
Br7 0.1
H8 0.2
H9 0.3
H10 0.1
H11 0.0
H12 0.0
H13 -0.1
H14 0.0
H15 0.5
H16 0.2
H17 0.1

Sum of the work: 4.9 kcal/mol. Energy above the relaxed shape: 5.0 kcal/mol

## N#C[C@H](CF)COc1ccccc1

Positions:
N1 -3.177 2.570 -2.501
C2 -2.367 2.395 -1.696
C3 -1.343 2.155 -0.674
C4 -0.135 3.053 -0.888
F5 0.461 2.744 -2.095
C6 -0.960 0.678 -0.670
O7 -0.208 0.757 0.399
C8 0.398 -0.748 0.650
C9 1.246 -0.878 1.750
C10 1.805 -2.110 2.044
C11 1.525 -3.221 1.251
C12 0.680 -3.081 0.161
C13 0.108 -1.847 -0.150
H14 -1.773 2.402 0.299
H15 0.590 2.880 -0.097
H16 -0.428 4.101 -0.914
H17 -0.449 0.425 -1.601
H18 -1.855 0.060 -0.574
H19 1.450 -0.006 2.355
H20 2.463 -2.204 2.896
H21 1.962 -4.181 1.482
H22 0.454 -3.934 -0.463
H23 -0.545 -1.764 -1.005

Relaxed positions:
N1 -3.177 2.570 -2.501
C2 -2.367 2.395 -1.696
C3 -1.343 2.155 -0.674
C4 -0.135 3.053 -0.888
F5 0.461 2.744 -2.095
C6 -0.960 0.678 -0.670
O7 -0.107 0.506 0.440
C8 0.398 -0.748 0.650
C9 1.246 -0.878 1.750
C10 1.805 -2.110 2.044
C11 1.525 -3.221 1.251
C12 0.680 -3.081 0.161
C13 0.108 -1.847 -0.150
H14 -1.773 2.402 0.299
H15 0.590 2.880 -0.097
H16 -0.428 4.101 -0.914
H17 -0.449 0.425 -1.601
H18 -1.855 0.060 -0.574
H19 1.450 -0.006 2.355
H20 2.463 -2.204 2.896
H21 1.962 -4.181 1.482
H22 0.454 -3.934 -0.463
H23 -0.545 -1.764 -1.005

Forces:
N1 -1.4 -0.8 -1.4
C2 -1.2 7.1 -0.6
C3 -25.0 14.1 -29.5
C4 -0.9 0.9 -0.1
F5 0.9 0.0 -1.2
C6 -52.5 40.8 -55.9
O7 106.8 -146.9 93.5
C8 -11.7 58.3 6.4
C9 -9.3 16.3 -6.3
C10 0.8 -3.7 -0.4
C11 -0.5 3.5 0.5
C12 1.0 -0.6 1.3
C13 -6.9 16.7 -3.3
H14 0.0 -2.0 -1.3
H15 -0.2 0.9 -0.8
H16 -0.6 -0.2 -0.4
H17 3.2 -1.8 -1.5
H18 -2.3 -2.8 1.3
H19 0.7 -0.6 0.6
H20 -0.3 0.5 -0.1
H21 0.1 -0.4 0.0
H22 -0.4 0.9 -0.2
H23 -0.4 -0.2 -0.6

Work:
N1 0.0
C2 0.0
C3 0.0
C4 0.0
F5 0.0
C6 0.0
O7 25.7
C8 0.0
C9 0.0
C10 0.0
C11 0.0
C12 0.0
C13 0.0
H14 0.0
H15 0.0
H16 0.0
H17 0.0
H18 0.0
H19 0.0
H20 0.0
H21 0.0
H22 0.0
H23 0.0

Sum of the work: 25.7 kcal/mol. Energy above the relaxed shape: 30.1 kcal/mol